# Bond dissociation enthalpy by substituent (calculated, isolated molecules, 298.15 K, ±0.5 kcal/mol)

substituent,molecule,product,bond dissociation enthalpy (kcal/mol)
oxiranyl,CC(=O)NCC(=N)OCC1CO1,CC(=O)N[CH]C(=N)OCC1CO1 + [H],83.9
propargyl,C#CCCOC(=N)CNC(C)=O,C#CCCOC(=N)[CH]NC(C)=O + [H],84.5
dimethylphosphino,CC(=O)NCC(=N)OCP(C)C,CC(=O)N[CH]C(=N)OCP(C)C + [H],85.5
4-chlorophenyl,CC(=O)NCC(=N)OCc1ccc(Cl)cc1,CC(=O)N[CH]C(=N)OCc1ccc(Cl)cc1 + [H],85.6
H,COC(=N)CNC(C)=O,COC(=N)[CH]NC(C)=O + [H],86.4
methylsulfonyl,CC(=O)NCC(=N)OCS(C)(=O)=O,CC(=O)N[CH]C(=N)OCS(C)(=O)=O + [H],88.2

substituent,molecule,product,bond dissociation enthalpy (kcal/mol)
dimethylamino,C#Cc1ccccc1N(C)C,C#Cc1cc[c]cc1N(C)C + [H],112.3
amino,C#Cc1ccccc1N,C#Cc1cc[c]cc1N + [H],112.6
acetamido,C#Cc1ccccc1NC(C)=O,C#Cc1cc[c]cc1NC(C)=O + [H],112.7
aminomethyl,C#Cc1ccccc1CN,C#Cc1cc[c]cc1CN + [H],112.7
hydroxy,C#Cc1ccccc1O,C#Cc1cc[c]cc1O + [H],112.8
carbamoyl,C#Cc1ccccc1C(N)=O,C#Cc1cc[c]cc1C(N)=O + [H],113.1
fluoro,C#Cc1ccccc1F,C#Cc1cc[c]cc1F + [H],113.3
carboxy,C#Cc1ccccc1C(=O)O,C#Cc1cc[c]cc1C(=O)O + [H],113.4

substituent,molecule,product,bond dissociation enthalpy (kcal/mol)
dimethylphosphino,C=CCOC(=O)CP(C)C,C=C[CH]OC(=O)CP(C)C + [H],83.0
aminomethyl,C=CCOC(=O)CCN,C=C[CH]OC(=O)CCN + [H],83.2
propynyl,C=CCOC(=O)CC#CC,C=C[CH]OC(=O)CC#CC + [H],83.3
dimethylamino,C=CCOC(=O)CN(C)C,C=C[CH]OC(=O)CN(C)C + [H],83.7
chloro,C=CCOC(=O)CCl,C=C[CH]OC(=O)CCl + [H],83.7
difluoromethyl,C=CCOC(=O)CC(F)F,C=C[CH]OC(=O)CC(F)F + [H],83.8
4-methylphenyl,C=CCOC(=O)Cc1ccc(C)cc1,C=C[CH]OC(=O)Cc1ccc(C)cc1 + [H],84.1
methylsulfonyl,C=CCOC(=O)CS(C)(=O)=O,C=C[CH]OC(=O)CS(C)(=O)=O + [H],84.9